**Tautomeric equilibria (calculated, isolated molecules, 298.15 K, from a machine-learned potential, ±0.6 kcal/mol)**

tautomer A: tautomer B, ΔH (A to B) (kcal/mol), ΔG (A to B) (kcal/mol)
C=Cc1nncc(Cc2ncncc2OC(F)(F)F)n1: C=Cc1nncc(C=C2N=CNC=C2OC(F)(F)F)n1, 12.4, 11.9
C=Cc1nncc(Cc2ncncc2OC(F)(F)F)n1: C=CC1=NN=CC(=Cc2ncncc2OC(F)(F)F)N1, -0.7, -0.6
C=Cc1nncc(Cc2ncncc2OC(F)(F)F)n1: C=CC1=NC(=Cc2ncncc2OC(F)(F)F)C=NN1, 2.8, 2.3
C=Cc1nncc(Cc2ncncc2OC(F)(F)F)n1: C=Cc1nncc(C=C2NC=NC=C2OC(F)(F)F)n1, 2.1, 2.2
CC(=O)OCC(=O)NCC=O: CC(=O)OC=C(O)NC=CO, 32.6, 32.3
CC(=O)OCC(=O)NCC=O: CC(=O)OCC(=O)NC=CO, 4.8, 6.0
CC(=O)OCC(=O)NCC=O: C=C(O)OCC(=O)NCC=O, 25.8, 27.0
CC(=O)OCC(=O)NCC=O: C=C(O)OC=C(O)NCC=O, 51.2, 52.2
C=CC(OC(=O)CCC(C)=O)C(C)C: C=CC(OC(O)=CCC(C)=O)C(C)C, 24.7, 25.3
C=CC(OC(=O)CCC(C)=O)C(C)C: C=CC(OC(=O)CCC(=C)O)C(C)C, 12.5, 13.3
C=CC(OC(=O)CCC(C)=O)C(C)C: C=CC(OC(O)=CC=C(C)O)C(C)C, 32.2, 32.9
C=CC(OC(=O)CCC(C)=O)C(C)C: C=CC(OC(=O)CC=C(C)O)C(C)C, 9.7, 10.5